# Geometry, computed (gas phase, Å, at the energy minimum)

## CCc1csc(O)n1, C5H7NOS

Rotational constants (GHz): 3.371, 1.230, 0.955

15
C5H7NOS
C -1.21 0.44 1.71
C -0.16 -0.12 -0.50
H -2.06 0.23 2.36
S 1.42 0.52 -2.39
C -1.34 -0.33 0.40
H -1.44 -1.39 0.60
H -0.30 0.15 2.23
H -1.02 0.88 -2.25
H 3.38 -0.99 0.02
H -1.18 1.51 1.53
C 1.97 -0.27 -0.95
O 3.28 -0.55 -0.84
N 1.08 -0.54 -0.06
H -2.25 -0.02 -0.14
C -0.18 0.48 -1.72

## CCc1csc([N+](=O)[O-])n1, C5H6N2O2S

Rotational constants (GHz): 2.127, 0.812, 0.611

16
C5H6N2O2S
C -1.51 -0.69 0.92
C -0.04 0.60 -0.03
C 1.35 1.01 -0.37
S -2.58 0.40 0.16
H 1.32 1.94 -0.93
H 3.11 0.24 -1.38
O -3.28 -1.84 1.76
C 2.09 -0.07 -1.17
H 2.11 -1.00 -0.61
H -1.29 2.09 -1.06
O -1.28 -2.55 2.25
H 1.89 1.21 0.56
N -0.24 -0.51 0.76
H 1.59 -0.25 -2.12
N -2.06 -1.79 1.71
C -1.19 1.21 -0.45

## CCc1nc(C#N)cs1, C6H6N2S

Rotational constants (GHz): 2.742, 0.921, 0.730

15
C6H6N2S
C -1.14 0.19 1.62
H 1.18 -1.86 -1.20
S 0.55 1.73 0.59
C -0.11 0.39 -0.31
H -0.39 1.84 2.86
C -0.40 1.29 1.93
H 1.80 -1.17 -2.71
C 1.49 -0.94 -1.69
H 2.35 -0.54 -1.15
H 0.65 0.99 -2.20
N -0.97 -0.32 0.36
C -2.05 -0.44 2.53
C 0.35 0.08 -1.69
N -2.79 -0.92 3.28
H -0.51 -0.33 -2.23

## CCc1nc(C(=O)O)cs1, C6H7NO2S

Rotational constants (GHz): 2.157, 0.752, 0.585

17
C6H7NO2S
H -0.67 -2.90 -0.20
O -0.82 3.08 -0.99
O -1.19 3.66 1.13
N 0.13 0.66 -0.28
H -0.44 1.57 2.90
C 1.04 -1.62 -0.58
H -0.47 2.28 -1.42
C -0.17 1.05 1.99
C 0.57 -0.46 0.23
H 1.74 -2.22 0.01
H 1.59 -1.23 -1.44
C -0.81 2.85 0.33
C -0.29 1.52 0.71
H 0.24 -3.33 -1.65
H -0.81 -1.91 -1.66
S 0.49 -0.52 1.96
C -0.12 -2.49 -1.05

## CCc1nc(C(=O)OC)cs1, C7H9NO2S

Rotational constants (GHz): 1.859, 0.560, 0.448

20
C7H9NO2S
H -3.28 0.06 -2.98
C -0.63 -0.27 2.05
H -0.49 -0.14 3.11
H 3.83 1.73 1.02
N -0.13 -0.37 -0.22
C -2.72 0.28 -2.08
H 4.29 0.80 -0.43
C 3.80 0.76 0.54
C -2.18 -1.00 -1.45
H 4.28 0.03 1.18
C -1.39 -0.72 -0.22
H -1.90 0.95 -2.33
H -2.99 -1.68 -1.21
O 2.08 0.49 2.49
H -1.52 -1.51 -2.15
H -3.38 0.80 -1.38
C 0.30 -0.12 1.06
O 2.45 0.38 0.28
S -2.11 -0.76 1.36
C 1.69 0.28 1.37

## CCc1nc(C(C)C)cs1, C8H13NS

Rotational constants (GHz): 1.830, 0.743, 0.620

23
C8H13NS
C 3.03 -1.08 1.37
C 2.19 0.10 1.85
H 3.66 -1.46 2.17
H 1.56 -0.21 2.68
H 0.07 2.37 -1.98
N 0.15 0.08 0.46
C -1.69 -1.20 -1.59
C -2.81 0.41 -0.02
C -0.42 0.71 -0.63
C 0.32 1.73 -1.15
S 1.77 1.92 -0.26
C -1.76 0.25 -1.12
H 2.39 -1.89 1.03
H 3.67 -0.79 0.54
H -0.96 -1.31 -2.39
C 1.30 0.61 0.76
H -2.89 1.45 0.30
H 2.84 0.90 2.20
H -2.66 -1.53 -1.95
H -2.04 0.88 -1.96
H -3.79 0.09 -0.38
H -1.39 -1.84 -0.76
H -2.54 -0.20 0.84